## Computed reaction enthalpies from bond strengths (gas phase, 298.15 K, bond dissociation enthalpies in kJ/mol, from a machine-learned potential, ±2 kJ/mol)

CCOCCl + ammonia (N) → CC(N)OCCl + hydrogen ([H][H]); broken C-H in CCOCCl 404.3, N-H in ammonia (N) 448.6; formed C-N in CC(N)OCCl 373.1, H-H in hydrogen ([H][H]) 435.4; ΔH 852.9 - 808.5 = 44.4 kJ/mol

CC(C)C1CN(Cc2ccccc2)CCO1 + hydrogen peroxide (OO) → CC(C)C1CN(CO)CCO1 + phenol (Oc1ccccc1); broken C-C in CC(C)C1CN(Cc2ccccc2)CCO1 401.1, O-O in hydrogen peroxide (OO) 209.5; formed C-O in CC(C)C1CN(CO)CCO1 378.6, C-O in phenol (Oc1ccccc1) 465.9; ΔH 610.6 - 844.5 = -233.9 kJ/mol

OCC(Cl)c1cccs1 + ammonia (N) → NC(Cl)c1cccs1 + methanol (CO); broken C-C in OCC(Cl)c1cccs1 306.2, N-H in ammonia (N) 448.6; formed C-N in NC(Cl)c1cccs1 309.8, C-H in methanol (CO) 401.6; ΔH 754.8 - 711.4 = 43.4 kJ/mol